**Conformers (computed, isolated molecules, atoms numbered as in the SMILES, hydrogens last, ±0.1 kcal/mol)**

COC(=O)C[C@H](S)CO

conformer	shape	energy above the lowest (kcal/mol)
1	C1-O2-C3-O4 0°; O2-C3-C5-C6 177°; C3-C5-C6-S7 65°; C5-C6-S7-H16 -62°; C5-C6-C8-O9 -171°	0.00
2	C1-O2-C3-O4 1°; O2-C3-C5-C6 -166°; C3-C5-C6-S7 -166°; C5-C6-S7-H16 -58°; C5-C6-C8-O9 -178°	0.37
3	C1-O2-C3-O4 -2°; O2-C3-C5-C6 -56°; C3-C5-C6-S7 -53°; C5-C6-S7-H16 -53°; C5-C6-C8-O9 -177°	0.51
4	C1-O2-C3-O4 0°; O2-C3-C5-C6 179°; C3-C5-C6-S7 65°; C5-C6-S7-H16 -62°; C5-C6-C8-O9 -53°	0.66
5	C1-O2-C3-O4 0°; O2-C3-C5-C6 -166°; C3-C5-C6-S7 -160°; C5-C6-S7-H16 177°; C5-C6-C8-O9 -51°; hydrogen bond O9-H···O4 2.23 Å	0.85

CO[C@H](CN)CO

conformer	shape	energy above the lowest (kcal/mol)
1	C1-O2-C3-C4 -77°; O2-C3-C4-N5 -58°; C3-C4-N5-H14 56°; O2-C3-C6-O7 -61°; C3-C6-O7-H18 54°	0.00
2	C1-O2-C3-C4 -171°; O2-C3-C4-N5 -75°; C3-C4-N5-H14 60°; O2-C3-C6-O7 156°; C3-C6-O7-H18 -68°; hydrogen bond O7-H···N5 2.19 Å	0.09
3	C1-O2-C3-C4 -156°; O2-C3-C4-N5 -176°; C3-C4-N5-H14 83°; O2-C3-C6-O7 59°; C3-C6-O7-H18 -47°	0.36
4	C1-O2-C3-C4 -89°; O2-C3-C4-N5 74°; C3-C4-N5-H14 71°; O2-C3-C6-O7 -55°; C3-C6-O7-H18 48°; hydrogen bond O7-H···O2 2.20 Å	1.07
5	C1-O2-C3-C4 -59°; O2-C3-C4-N5 -47°; C3-C4-N5-H14 -178°; O2-C3-C6-O7 -57°; C3-C6-O7-H18 47°; hydrogen bond O7-H···O2 2.21 Å	1.88